**Computed vibrations (isolated molecules, harmonic)**

CCc1csc(S(=O)(=O)Nc2cncnn2)c1, C9H10N4O2S2

Harmonic vibrations (cm^-1): 15, 24, 38, 46, 90, 121, 136, 158, 201, 218, 276, 289, 308, 337, 362, 366, 394, 410, 495, 505, 546, 570, 604, 637, 648, 666, 698, 735, 778, 781, 797, 852, 872, 883, 909, 928, 936, 997, 1009, 1052, 1056, 1081, 1098, 1099, 1157, 1180, 1197, 1210, 1225, 1289, 1324, 1347, 1356, 1414, 1423, 1427, 1446, 1448, 1464, 1494, 1506, 1513, 1569, 1585, 1610, 3042, 3046, 3088, 3122, 3126, 3215, 3215, 3218, 3237, 3531
Zero-point energy: 514.7 kJ/mol
Entropy at 298.15 K (vibrations below 60 cm^-1 counted as 60): 530.9 J/(mol K)
Rotational constants (GHz): 0.548, 0.304, 0.253

CCc1csc2ncc(C(=O)[C@@H]3CC[C@@H]3S(C)(=O)=O)cc12, C15H17NO3S2

Harmonic vibrations (cm^-1): 15, 22, 56, 68, 84, 109, 123, 132, 152, 161, 186, 202, 215, 218, 224, 266, 284, 300, 331, 338, 360, 405, 423, 435, 473, 499, 509, 521, 541, 543, 579, 605, 653, 680, 712, 722, 771, 774, 781, 792, 806, 813, 850, 895, 923, 938, 952, 959, 968, 977, 988, 1002, 1018, 1056, 1064, 1091, 1096, 1102, 1121, 1142, 1169, 1196, 1206, 1214, 1244, 1260, 1275, 1278, 1283, 1296, 1305, 1320, 1347, 1351, 1354, 1358, 1367, 1411, 1418, 1456, 1475, 1487, 1491, 1494, 1505, 1505, 1514, 1555, 1600, 1631, 1727, 3037, 3042, 3045, 3062, 3084, 3085, 3087, 3110, 3123, 3123, 3143, 3156, 3165, 3187, 3192, 3197, 3229
Zero-point energy: 784.7 kJ/mol
Entropy at 298.15 K (vibrations below 60 cm^-1 counted as 60): 604.7 J/(mol K)
Rotational constants (GHz): 0.523, 0.149, 0.129